**Conformers of CC(=O)NCCCCO (calculated, isolated molecules, atoms numbered as in the SMILES, hydrogens last, ±0.004 eV)**

| conformer | shape | energy above the lowest (eV) |
| --- | --- | --- |
| 1 | C1-C2-N4-C5 180°; C2-N4-C5-C6 -96°; N4-C5-C6-C7 61°; C5-C6-C7-C8 78°; C6-C7-C8-O9 -55°; hydrogen bond O9-H···O3 1.90 Å | 0.000 |
| 2 | C1-C2-N4-C5 178°; C2-N4-C5-C6 -74°; N4-C5-C6-C7 153°; C5-C6-C7-C8 -64°; C6-C7-C8-O9 -52°; hydrogen bond O9-H···O3 1.96 Å | 0.040 |
| 3 | C1-C2-N4-C5 179°; C2-N4-C5-C6 104°; N4-C5-C6-C7 -63°; C5-C6-C7-C8 -65°; C6-C7-C8-O9 -58° | 0.124 |
| 4 | C1-C2-N4-C5 -178°; C2-N4-C5-C6 -58°; N4-C5-C6-C7 -52°; C5-C6-C7-C8 81°; C6-C7-C8-O9 53°; hydrogen bond O9-H···O3 2.03 Å | 0.149 |
| 5 | C1-C2-N4-C5 -177°; C2-N4-C5-C6 80°; N4-C5-C6-C7 61°; C5-C6-C7-C8 177°; C6-C7-C8-O9 -64° | 0.172 |